## Bond dissociation enthalpy by substituent (calculated, isolated molecules, 298.15 K, machine-learned potential, ±0.02 eV)

substituent      molecule                         product                                bond dissociation enthalpy (eV)
carbamoyl        CS(=O)(=O)CNC(=O)NCC(N)=O        CS(=O)(=O)CN[C]=O + [NH]CC(N)=O        4.158
fluoro           CS(=O)(=O)CNC(=O)NCF             CS(=O)(=O)CN[C]=O + [NH]CF             4.183
cyano            CS(=O)(=O)CNC(=O)NCC#N           CS(=O)(=O)CN[C]=O + N#CC[NH]           4.191
ethynyl          C#CCNC(=O)NCS(C)(=O)=O           C#CC[NH] + CS(=O)(=O)CN[C]=O           4.191
methoxycarbonyl  COC(=O)CNC(=O)NCS(C)(=O)=O       COC(=O)C[NH] + CS(=O)(=O)CN[C]=O       4.199
H                CNC(=O)NCS(C)(=O)=O              C[NH] + CS(=O)(=O)CN[C]=O              4.200
ethyl            CCCNC(=O)NCS(C)(=O)=O            CCC[NH] + CS(=O)(=O)CN[C]=O            4.202
chloro           CS(=O)(=O)CNC(=O)NCCl            CS(=O)(=O)CN[C]=O + [NH]CCl            4.204
isopropyl        CC(C)CNC(=O)NCS(C)(=O)=O         CC(C)C[NH] + CS(=O)(=O)CN[C]=O         4.211
methyl           CCNC(=O)NCS(C)(=O)=O             CC[NH] + CS(=O)(=O)CN[C]=O             4.213
carboxy          CS(=O)(=O)CNC(=O)NCC(=O)O        CS(=O)(=O)CN[C]=O + [NH]CC(=O)O        4.213
mercapto         CS(=O)(=O)CNC(=O)NCS             CS(=O)(=O)CN[C]=O + [NH]CS             4.213
methylthio       CSCNC(=O)NCS(C)(=O)=O            CSC[NH] + CS(=O)(=O)CN[C]=O            4.220
tert-butyl       CC(C)(C)CNC(=O)NCS(C)(=O)=O      CC(C)(C)C[NH] + CS(=O)(=O)CN[C]=O      4.222
cyclopropyl      CS(=O)(=O)CNC(=O)NCC1CC1         CS(=O)(=O)CN[C]=O + [NH]CC1CC1         4.223
bromo            CS(=O)(=O)CNC(=O)NCBr            CS(=O)(=O)CN[C]=O + [NH]CBr            4.225
nitro            CS(=O)(=O)CNC(=O)NC[N+](=O)[O-]  CS(=O)(=O)CN[C]=O + [NH]C[N+](=O)[O-]  4.226
vinyl            C=CCNC(=O)NCS(C)(=O)=O           C=CC[NH] + CS(=O)(=O)CN[C]=O           4.226
amino            CS(=O)(=O)CNC(=O)NCN             CS(=O)(=O)CN[C]=O + [NH]CN             4.233
trifluoromethyl  CS(=O)(=O)CNC(=O)NCC(F)(F)F      CS(=O)(=O)CN[C]=O + [NH]CC(F)(F)F      4.234
phenyl           CS(=O)(=O)CNC(=O)NCc1ccccc1      CS(=O)(=O)CN[C]=O + [NH]Cc1ccccc1      4.238
formyl           CS(=O)(=O)CNC(=O)NCC=O           CS(=O)(=O)CN[C]=O + [NH]CC=O           4.240
methylsulfonyl   CS(=O)(=O)CNC(=O)NCS(C)(=O)=O    CS(=O)(=O)C[NH] + CS(=O)(=O)CN[C]=O    4.265
acetyl           CC(=O)CNC(=O)NCS(C)(=O)=O        CC(=O)C[NH] + CS(=O)(=O)CN[C]=O        4.265
hydroxy          CS(=O)(=O)CNC(=O)NCO             CS(=O)(=O)CN[C]=O + [NH]CO             4.278
methoxy          COCNC(=O)NCS(C)(=O)=O            COC[NH] + CS(=O)(=O)CN[C]=O            4.282
benzyl           CS(=O)(=O)CNC(=O)NCCc1ccccc1     CS(=O)(=O)CN[C]=O + [NH]CCc1ccccc1     4.294
hydroxymethyl    CS(=O)(=O)CNC(=O)NCCO            CS(=O)(=O)CN[C]=O + [NH]CCO            4.309
acetoxy          CC(=O)OCNC(=O)NCS(C)(=O)=O       CC(=O)OC[NH] + CS(=O)(=O)CN[C]=O       4.324
aminomethyl      CS(=O)(=O)CNC(=O)NCCN            CS(=O)(=O)CN[C]=O + [NH]CCN            4.331
dimethylamino    CN(C)CNC(=O)NCS(C)(=O)=O         CN(C)C[NH] + CS(=O)(=O)CN[C]=O         4.341
acetamido        CC(=O)NCNC(=O)NCS(C)(=O)=O       CC(=O)NC[NH] + CS(=O)(=O)CN[C]=O       4.391